## Heats of reaction (computed, gas phase, 298.15 K, ±0.6 kcal/mol)

| reaction | type | heat of reaction (kcal/mol) |
| --- | --- | --- |
| Cc1nc(N(C)C)[nH]c1Cl + hydrogen chloride (Cl) ⇌ Cc1c[nH]c(N(C)C)n1 + chlorine (ClCl) | reverse of the chlorination of the aromatic ring | 27.1 |
| Cc1c[nH]c(N(C)CCl)n1 + hydrogen chloride (Cl) ⇌ Cc1c[nH]c(N(C)C)n1 + chlorine (ClCl) | reverse of the chlorination of a saturated carbon | 33.5 |
| CN(C)c1nc(CCl)c[nH]1 + hydrogen chloride (Cl) ⇌ Cc1c[nH]c(N(C)C)n1 + chlorine (ClCl) | reverse of the chlorination of a saturated carbon | 27.4 |
| Cc1nc(N(C)C)[nH]c1[N+](=O)[O-] + water (O) ⇌ Cc1c[nH]c(N(C)C)n1 + nitric acid (O[N+](=O)[O-]) | reverse of the nitration of the aromatic ring with nitric acid | 33.2 |